Calculated conformers (isolated molecules, atoms numbered as in the SMILES, hydrogens last, ±0.004 eV):

CC(=O)[C@@H]1C[C@@H](/C=N/O)[C@H](O)CC[C@@](CCO)(C(C)(C)C)C1:

conformer: shape | ΔE (eV)
1: C1-C2-C4-C5 -81°; C5-C6-C7-N8 -3°; C7-N8-O9-H31 -180°; C6-C10-O11-H33 -174°; C13-C14-C15-C16 -65° | 0.000
2: C1-C2-C4-C5 -75°; C5-C6-C7-N8 -114°; C7-N8-O9-H31 -179°; C6-C10-O11-H33 -53°; C13-C14-C15-C16 31° | 0.075
3: C1-C2-C4-C5 75°; C5-C6-C7-N8 -114°; C7-N8-O9-H31 -180°; C6-C10-O11-H33 -57°; C13-C14-C15-C16 -178° | 0.085
4: C1-C2-C4-C5 64°; C5-C6-C7-N8 118°; C7-N8-O9-H31 179°; C6-C10-O11-H33 62°; C13-C14-C15-C16 -146°; hydrogen bond O11-H···N8 2.03 Å | 0.105
5: C1-C2-C4-C5 70°; C5-C6-C7-N8 139°; C7-N8-O9-H31 178°; C6-C10-O11-H33 65°; C13-C14-C15-C16 -48°; hydrogen bond O11-H···N8 2.19 Å | 0.122

CC(=O)[C@@H]1C[C@@H](/C=N\O)[C@@H](O)CC[C@@](CCO)(C(C)(C)C)C1:

1: C1-C2-C4-C5 -78°; C5-C6-C7-N8 74°; C7-N8-O9-H31 179°; C6-C10-O11-H33 -60°; C13-C14-C15-C16 37°; hydrogen bond O11-H···O9 1.92 Å | 0.000
2: C1-C2-C4-C5 74°; C5-C6-C7-N8 -145°; C7-N8-O9-H31 179°; C6-C10-O11-H33 -29°; C13-C14-C15-C16 -39°; hydrogen bond O11-H···O9 1.97 Å | 0.043
3: C1-C2-C4-C5 -174°; C5-C6-C7-N8 -139°; C7-N8-O9-H31 179°; C6-C10-O11-H33 -24°; C13-C14-C15-C16 180°; hydrogen bond O11-H···O9 2.07 Å | 0.043
4: C1-C2-C4-C5 74°; C5-C6-C7-N8 -145°; C7-N8-O9-H31 179°; C6-C10-O11-H33 -29°; C13-C14-C15-C16 -45°; hydrogen bond O11-H···O9 1.97 Å | 0.074
5: C1-C2-C4-C5 -59°; C5-C6-C7-N8 -75°; C7-N8-O9-H31 -176°; C6-C10-O11-H33 -171°; C13-C14-C15-C16 33° | 0.102

COc1ccc([C@@H](N)C(=O)NCF)cc1:

1: C1-O2-C3-C4 -179°; C5-C6-C7-N8 -30°; C6-C7-N8-H22 -48°; C6-C7-C9-O10 82°; C7-C9-N11-C12 -178° | 0.000
2: C1-O2-C3-C4 179°; C5-C6-C7-N8 154°; C6-C7-N8-H22 -49°; C6-C7-C9-O10 82°; C7-C9-N11-C12 -177° | 0.004
3: C1-O2-C3-C4 0°; C5-C6-C7-N8 153°; C6-C7-N8-H22 -165°; C6-C7-C9-O10 80°; C7-C9-N11-C12 171° | 0.017
4: C1-O2-C3-C4 -1°; C5-C6-C7-N8 -81°; C6-C7-N8-H22 -76°; C6-C7-C9-O10 40°; C7-C9-N11-C12 177°; hydrogen bond N11-H···N8 2.12 Å | 0.065
5: C1-O2-C3-C4 1°; C5-C6-C7-N8 2°; C6-C7-N8-H22 70°; C6-C7-C9-O10 155°; C7-C9-N11-C12 178° | 0.127

CC(C)c1ccc2[nH]c(Br)nc2c1C(F)(F)C#N:

1: C1-C2-C4-C5 67°; C12-C13-C14-F15 -123° | 0.000
2: C1-C2-C4-C5 -111°; C12-C13-C14-F15 177° | 0.134
3: C1-C2-C4-C5 -144°; C12-C13-C14-F15 -5° | 0.275

CSc1cn(C)c(CN)n1:

1: C1-S2-C3-C4 125°; N5-C7-C8-N9 65°; C7-C8-N9-H20 62° | 0.000
2: C1-S2-C3-C4 131°; N5-C7-C8-N9 -65°; C7-C8-N9-H20 -179° | 0.001
3: C1-S2-C3-C4 129°; N5-C7-C8-N9 63°; C7-C8-N9-H20 65° | 0.010
4: C1-S2-C3-C4 -132°; N5-C7-C8-N9 64°; C7-C8-N9-H20 64° | 0.013
5: C1-S2-C3-C4 126°; N5-C7-C8-N9 175°; C7-C8-N9-H20 -60° | 0.047

Br[C@@H](CCC1CC1)c1ccccc1:

1: Br1-C2-C3-C4 -174°; C2-C3-C4-C5 63°; C3-C4-C5-C6 -95°; Br1-C2-C8-C9 103° | 0.000
2: Br1-C2-C3-C4 -175°; C2-C3-C4-C5 -176°; C3-C4-C5-C6 153°; Br1-C2-C8-C9 -66° | 0.002
3: Br1-C2-C3-C4 -176°; C2-C3-C4-C5 -179°; C3-C4-C5-C6 152°; Br1-C2-C8-C9 113° | 0.003
4: Br1-C2-C3-C4 -176°; C2-C3-C4-C5 178°; C3-C4-C5-C6 -83°; Br1-C2-C8-C9 115° | 0.012
5: Br1-C2-C3-C4 -66°; C2-C3-C4-C5 178°; C3-C4-C5-C6 -83°; Br1-C2-C8-C9 -72° | 0.017